Geometry, computed (isolated molecules, Å, at the energy minimum)

Cl[P@@H]Cc1cccs1, C5H6ClPS

14
Cl[P@@H]Cc1cccs1 C5H6ClPS
C 0.061 -2.479 -0.130
P -0.064 2.207 -1.174
S -1.156 -1.296 -0.350
C -0.643 1.362 0.369
H -0.196 1.878 1.219
Cl -1.224 3.917 -1.105
H -1.725 1.431 0.456
C -0.168 -0.053 0.314
C 1.057 -0.549 0.673
H 1.833 0.066 1.105
H 2.071 -2.518 0.648
C 1.187 -1.942 0.424
H -0.913 1.480 -2.037
H -0.121 -3.502 -0.412

Rotational constants (GHz): 3.749, 0.546, 0.509

Cc1ccc(S(C)(=O)=O)cn1, C7H9NO2S

20
Cc1ccc(S(C)(=O)=O)cn1 C7H9NO2S
C -0.643 0.425 -0.080
H 0.583 2.066 0.554
C 1.315 0.148 1.235
C 0.445 0.994 0.567
H 2.232 -3.007 1.295
H -1.891 2.016 -3.186
N 0.010 -1.768 0.617
H 2.880 -1.693 2.296
O -1.667 2.770 -0.447
O -3.060 0.763 -0.942
S -1.795 1.434 -0.948
H 2.173 0.542 1.759
C 1.069 -1.226 1.236
C -0.827 -0.953 -0.021
H -0.199 1.864 -2.631
H -1.173 0.394 -2.969
C -1.189 1.419 -2.607
C 1.972 -2.181 1.953
H 1.453 -2.602 2.814
H -1.688 -1.406 -0.496

Rotational constants (GHz): 2.562, 0.574, 0.526

CSc1cccc2cc(CN)[nH]c12, C10H12N2S

25
CSc1cccc2cc(CN)[nH]c12 C10H12N2S
H 0.586 -2.914 2.504
C -0.782 2.457 -1.773
C -1.775 0.155 -1.076
H -0.087 4.351 -1.426
S 2.068 -0.455 2.063
C -1.828 -2.105 0.241
H 4.187 -0.438 1.011
H -2.744 -2.495 -0.180
N 0.146 0.835 -0.144
H 0.843 1.483 0.182
N -0.262 3.508 -0.897
H -2.659 0.138 -1.691
H -0.944 3.738 -0.187
H 2.899 -0.383 -0.209
H -1.767 2.666 -2.200
C -1.330 -0.860 -0.165
H -0.083 2.354 -2.605
H -1.509 -3.784 1.524
C -0.130 -0.386 0.410
C -0.857 1.169 -1.026
C 0.582 -1.109 1.372
C 3.220 -0.844 0.722
C -1.133 -2.825 1.198
H 3.300 -1.921 0.595
C 0.058 -2.335 1.759

Rotational constants (GHz): 0.959, 0.575, 0.386

NCO[SiH2]CF, C2H8FNOSi

14
NCO[SiH2]CF C2H8FNOSi
N -1.039 -0.709 2.427
C -0.147 -0.425 1.358
H -1.069 -0.463 -2.396
C 0.913 1.248 -1.617
H 0.353 0.523 1.550
H 0.603 -1.215 1.299
Si -0.048 -0.346 -1.342
H 0.280 2.133 -1.531
H 1.401 1.276 -2.594
F 1.913 1.349 -0.635
O -0.825 -0.335 0.092
H -1.738 0.015 2.513
H -1.515 -1.587 2.276
H 0.918 -1.464 -1.402

Rotational constants (GHz): 4.750, 1.556, 1.254